Calculated electron affinities of radicals (gas phase, 298.15 K, from a machine-learned potential, ±0.03 eV)

{"radical": "Cc1sc(Cc2ncc(Cl)s2)c(S(=O)(=O)[CH]N(C)C)c1[Si](C)(C)C", "anion": "Cc1sc(Cc2ncc(Cl)s2)c(S(=O)(=O)[CH-]N(C)C)c1[Si](C)(C)C", "electron_affinity_ev": 2.153}
{"radical": "Cc1sc(OC(=O)c2cnc(CO)c([O])c2)cc1C(F)(F)F", "anion": "Cc1sc(OC(=O)c2cnc(CO)c([O-])c2)cc1C(F)(F)F", "electron_affinity_ev": 3.411}
{"radical": "Cc1sc2c(c1[N][Si](C)(C)C)SC(C(=O)O)CC2", "anion": "Cc1sc2c(c1[N-][Si](C)(C)C)SC(C(=O)O)CC2", "electron_affinity_ev": 2.333}
{"radical": "Cc1sc2c(c1N[Si](C)(C)C)S[C](C(=O)O)CC2", "anion": "Cc1sc2c(c1N[Si](C)(C)C)S[C-](C(=O)O)CC2", "electron_affinity_ev": 1.926}
{"radical": "Cc1sc2c(c1N[Si](C)(C)C)SC(C([O])=O)CC2", "anion": "Cc1sc2c(c1N[Si](C)(C)C)SC(C(=O)[O-])CC2", "electron_affinity_ev": 3.571}